# Calculated bond strengths (isolated molecules, 298.15 K, machine-learned potential, ±0.5 kcal/mol)

## CC(C(=O)O)C1CO1

| bond | radicals formed | bond dissociation enthalpy (kcal/mol) |
| --- | --- | --- |
| O-H | CC(C([O])=O)C1CO1 + [H] | 109.7 |
| C-O | CC([C]=O)C1CO1 + [OH] | 109.3 |
| C-H | CC(C(=O)O)C1[CH]O1 + [H] | 104.0 |
| C-H | [CH2]C(C(=O)O)C1CO1 + [H] | 102.9 |
| C-H | CC([C]1CO1)C(=O)O + [H] | 102.9 |
| C-H | C[C](C(=O)O)C1CO1 + [H] | 88.7 |
| C-C | C[CH]C1CO1 + O=[C]O | 88.0 |
| C-C | C[CH]C(=O)O + [CH]1CO1 | 87.8 |
| C-C | [CH3] + O=C(O)[CH]C1CO1 | 81.9 |

## CC(C(=O)O)S(C)=O

| bond | radicals formed | bond dissociation enthalpy (kcal/mol) |
| --- | --- | --- |
| O-H | CC(C([O])=O)S(C)=O + [H] | 113.3 |
| C-O | CC([C]=O)S(C)=O + [OH] | 111.8 |
| C-H | [CH2]S(=O)C(C)C(=O)O + [H] | 102.3 |
| C-H | [CH2]C(C(=O)O)S(C)=O + [H] | 100.6 |
| C-H | C[C](C(=O)O)S(C)=O + [H] | 93.3 |
| C-C | C[CH]S(C)=O + O=[C]O | 91.2 |
| C-C | [CH3] + CS(=O)[CH]C(=O)O | 87.6 |
| C-S | CC([S]=O)C(=O)O + [CH3] | 58.0 |
| C-S | C[CH]C(=O)O + C[S]=O | 47.7 |

## CC(C(=O)O)[N+](=O)[O-]

| bond | radicals formed | bond dissociation enthalpy (kcal/mol) |
| --- | --- | --- |
| O-H | CC(C([O])=O)[N+](=O)[O-] + [H] | 112.1 |
| C-O | CC([C]=O)[N+](=O)[O-] + [OH] | 108.8 |
| C-H | [CH2]C(C(=O)O)[N+](=O)[O-] + [H] | 103.4 |
| C-H | C[C](C(=O)O)[N+](=O)[O-] + [H] | 92.0 |
| C-C | [CH3] + O=C(O)[CH][N+](=O)[O-] | 88.5 |
| C-C | C[CH][N+](=O)[O-] + O=[C]O | 83.1 |
| C-N | C[CH]C(=O)O + O=[N+][O-] | 49.6 |

## CC(C(=O)O)c1ccc(C(F)(F)F)cc1

| bond | radicals formed | bond dissociation enthalpy (kcal/mol) |
| --- | --- | --- |
| C-F | CC(C(=O)O)c1ccc([C](F)F)cc1 + [F] | 119.2 |
| C-H | CC(C(=O)O)c1c[c]c(C(F)(F)F)cc1 + [H] | 114.1 |
| C-H | CC(C(=O)O)c1[c]cc(C(F)(F)F)cc1 + [H] | 113.7 |
| C-C | CC(C(=O)O)c1cc[c]cc1 + F[C](F)F | 110.7 |
| O-H | CC(C([O])=O)c1ccc(C(F)(F)F)cc1 + [H] | 110.3 |
| C-O | CC([C]=O)c1ccc(C(F)(F)F)cc1 + [OH] | 109.6 |
| C-H | [CH2]C(C(=O)O)c1ccc(C(F)(F)F)cc1 + [H] | 102.5 |
| C-C | C[CH]C(=O)O + FC(F)(F)c1cc[c]cc1 | 94.8 |
| C-H | C[C](C(=O)O)c1ccc(C(F)(F)F)cc1 + [H] | 85.3 |
| C-C | C[CH]c1ccc(C(F)(F)F)cc1 + O=[C]O | 78.5 |
| C-C | [CH3] + O=C(O)[CH]c1ccc(C(F)(F)F)cc1 | 74.2 |

## CC(C(=O)O)c1ccc(Cl)cc1

| bond | radicals formed | bond dissociation enthalpy (kcal/mol) |
| --- | --- | --- |
| C-H | CC(C(=O)O)c1c[c]c(Cl)cc1 + [H] | 114.5 |
| C-H | CC(C(=O)O)c1[c]cc(Cl)cc1 + [H] | 113.1 |
| O-H | CC(C([O])=O)c1ccc(Cl)cc1 + [H] | 109.9 |
| C-O | CC([C]=O)c1ccc(Cl)cc1 + [OH] | 109.5 |
| C-H | [CH2]C(C(=O)O)c1ccc(Cl)cc1 + [H] | 102.5 |
| C-Cl | CC(C(=O)O)c1cc[c]cc1 + [Cl] | 97.1 |
| C-C | C[CH]C(=O)O + Clc1cc[c]cc1 | 95.1 |
| C-H | C[C](C(=O)O)c1ccc(Cl)cc1 + [H] | 84.5 |
| C-C | C[CH]c1ccc(Cl)cc1 + O=[C]O | 78.7 |
| C-C | [CH3] + O=C(O)[CH]c1ccc(Cl)cc1 | 73.3 |

## CC(C(=O)O)c1ccc(F)cc1

| bond | radicals formed | bond dissociation enthalpy (kcal/mol) |
| --- | --- | --- |
| C-F | CC(C(=O)O)c1cc[c]cc1 + [F] | 126.6 |
| C-H | CC(C(=O)O)c1c[c]c(F)cc1 + [H] | 115.2 |
| C-H | CC(C(=O)O)c1[c]cc(F)cc1 + [H] | 113.2 |
| O-H | CC(C([O])=O)c1ccc(F)cc1 + [H] | 109.9 |
| C-O | CC([C]=O)c1ccc(F)cc1 + [OH] | 109.4 |
| C-H | [CH2]C(C(=O)O)c1ccc(F)cc1 + [H] | 102.5 |
| C-C | C[CH]C(=O)O + Fc1cc[c]cc1 | 95.2 |
| C-H | C[C](C(=O)O)c1ccc(F)cc1 + [H] | 84.6 |
| C-C | C[CH]c1ccc(F)cc1 + O=[C]O | 79.2 |
| C-C | [CH3] + O=C(O)[CH]c1ccc(F)cc1 | 73.3 |

## CC(C(=O)O)c1ccc(N)cc1

| bond | radicals formed | bond dissociation enthalpy (kcal/mol) |
| --- | --- | --- |
| C-H | CC(C(=O)O)c1c[c]c(N)cc1 + [H] | 113.2 |
| C-H | CC(C(=O)O)c1[c]cc(N)cc1 + [H] | 112.7 |
| O-H | CC(C([O])=O)c1ccc(N)cc1 + [H] | 109.3 |
| C-O | CC([C]=O)c1ccc(N)cc1 + [OH] | 109.1 |
| C-N | CC(C(=O)O)c1cc[c]cc1 + [NH2] | 104.3 |
| C-H | [CH2]C(C(=O)O)c1ccc(N)cc1 + [H] | 102.4 |
| C-C | C[CH]C(=O)O + Nc1cc[c]cc1 | 95.5 |
| N-H | CC(C(=O)O)c1ccc([NH])cc1 + [H] | 90.7 |
| C-H | C[C](C(=O)O)c1ccc(N)cc1 + [H] | 88.1 |
| C-C | C[CH]c1ccc(N)cc1 + O=[C]O | 78.8 |
| C-C | [CH3] + Nc1ccc([CH]C(=O)O)cc1 | 72.8 |

## CC(C(=O)O)c1ccc([N+](=O)[O-])cc1

| bond | radicals formed | bond dissociation enthalpy (kcal/mol) |
| --- | --- | --- |
| C-H | CC(C(=O)O)c1c[c]c([N+](=O)[O-])cc1 + [H] | 115.6 |
| C-H | CC(C(=O)O)c1[c]cc([N+](=O)[O-])cc1 + [H] | 113.6 |
| O-H | CC(C([O])=O)c1ccc([N+](=O)[O-])cc1 + [H] | 110.5 |
| C-O | CC([C]=O)c1ccc([N+](=O)[O-])cc1 + [OH] | 109.8 |
| C-H | [CH2]C(C(=O)O)c1ccc([N+](=O)[O-])cc1 + [H] | 102.6 |
| C-C | C[CH]C(=O)O + O=[N+]([O-])c1cc[c]cc1 | 95.0 |
| C-H | C[C](C(=O)O)c1ccc([N+](=O)[O-])cc1 + [H] | 85.0 |
| C-C | C[CH]c1ccc([N+](=O)[O-])cc1 + O=[C]O | 77.6 |
| C-C | [CH3] + O=C(O)[CH]c1ccc([N+](=O)[O-])cc1 | 74.1 |
| C-N | CC(C(=O)O)c1cc[c]cc1 + O=[N+][O-] | 73.7 |